Geometry (computed, isolated molecules, Å, at the energy minimum)

26
C10H13NO2
H -4.2038 -1.6198 -0.3514
H 3.5576 -1.9539 -2.8996
C -0.9055 -0.8717 -0.8270
N 1.4269 -0.3339 -1.1582
O 0.9340 -1.8378 -2.8077
H -0.9381 1.0125 4.2881
H 0.1715 3.0514 2.2867
H -1.1311 0.2658 2.0177
H -1.5414 1.6094 0.9660
C 0.2104 -0.1820 -0.4801
C 0.3896 0.8163 0.6219
H -0.7796 -1.5505 -1.6590
H 3.7866 -0.4186 -2.0341
C -0.4805 1.9236 3.9249
C -0.7360 1.1760 1.5658
C -3.2031 -1.6379 -0.7564
H -2.4949 -0.1701 0.5370
C -2.2415 -0.8377 -0.2694
H -2.9998 -2.3233 -1.5680
C 3.1504 -0.9611 -2.7294
H -0.1705 2.6508 4.6607
H 2.1542 0.2489 -0.7715
C 1.7271 -1.1033 -2.2468
O 1.4816 1.3445 0.7490
H 3.1381 -0.4370 -3.6832
C -0.3021 2.1392 2.6242
SMILES: C=C/C=C(/NC(C)=O)C(=O)CC=C

22
C8H10FNO2
O 0.4831 1.5213 -2.1455
C 0.0924 0.1911 -0.2601
H -0.3642 -1.1777 1.2113
H -4.4638 -0.1575 -0.3877
H 2.8361 1.7769 -1.7312
H -1.3443 1.0295 -1.4039
C -3.6549 0.5340 -0.5981
C -2.3875 -0.0083 0.0172
F 2.7767 1.5481 0.2661
H 2.9582 0.1015 -1.1307
C 1.9065 -2.0303 2.1026
H 1.0407 -2.5165 2.5315
H -3.8893 1.4927 -0.1366
H 2.6624 -0.6030 0.7881
H -3.5626 0.6822 -1.6722
C 2.4727 1.0681 -0.9929
H 2.8806 -2.3360 2.4538
C 0.4575 -0.6837 0.7124
C 0.9731 0.9562 -1.1807
N -1.2463 0.4345 -0.5955
O -2.4004 -0.7473 0.9837
C 1.7731 -1.0758 1.1686
SMILES: C=C/C=C(/NC(C)=O)C(=O)CF

22
C8H10FNO2
O 0.5337 2.4896 1.2530
C 3.2125 -0.1284 -1.2177
C 1.7153 -0.2585 -1.0917
C -2.0691 -2.6654 -0.3006
H -2.1390 -0.1513 0.4312
C -1.8192 2.1472 1.3195
H 3.5770 0.8084 -0.8005
O 1.0210 -0.7644 -1.9459
H 3.6879 -0.9482 -0.6805
C -0.1392 0.4181 0.3839
C -1.0015 -1.8621 -0.1958
H -1.9653 -3.7016 -0.5840
F -1.8394 3.4050 1.8526
N 1.2183 0.2109 0.1101
H -0.0139 -2.2417 -0.4057
H 1.8070 0.8747 0.5933
H -2.4253 2.1392 0.4130
H 3.4785 -0.1951 -2.2668
C -0.3902 1.7469 0.9947
C -1.1317 -0.4806 0.2080
H -3.0690 -2.2963 -0.1131
H -2.2484 1.4536 2.0431
SMILES: C=C/C=C(\NC(C)=O)C(=O)CF

27
C9H14NO2P
C 0.5866 -2.7810 -2.3277
N -1.7289 0.2125 0.7014
H 1.7620 1.9337 -0.9584
C -2.9939 0.0714 0.2025
C -0.5303 -0.3487 0.2432
C -4.0550 0.8156 0.9769
O 0.3446 0.7874 2.0897
C 2.2788 0.9811 -1.0701
O -3.2684 -0.5847 -0.7857
H 4.0858 1.5586 1.3188
C 3.0539 1.3711 1.6145
H 3.0458 1.0221 2.6441
H -4.5084 1.5520 0.3171
C 0.6748 -1.9863 -1.2500
H 3.2950 1.1686 -1.4152
H 1.4395 -3.3426 -2.6786
C 0.6083 0.1991 1.0486
H 1.7698 0.3781 -1.8184
H -1.6032 0.7667 1.5350
H 1.6174 -1.9244 -0.7222
H -1.4194 -1.4930 -1.2345
P 2.3862 0.0665 0.5245
H -4.8281 0.1077 1.2654
H 2.4772 2.2920 1.5516
H -3.6718 1.3149 1.8636
H -0.3422 -2.8813 -2.8734
C -0.4762 -1.2570 -0.7625
SMILES: C=C/C=C(/NC(C)=O)C(=O)P(C)C

20
C7H9NO2S
O -1.2967 -1.9967 -0.4524
H -0.4056 -1.3663 -3.5024
H -2.1198 -1.1891 -3.1102
H 0.1678 0.2753 -2.0846
N -0.1319 -0.1962 -1.2454
H 2.1297 3.6220 -0.1489
H -0.6204 -1.0158 3.5390
C -1.1920 -1.6809 -2.8195
H -1.3357 -2.7540 -2.8896
C 0.4558 0.4502 2.4610
C 0.0378 -0.1584 3.5818
C 0.3040 0.4429 -0.0765
H 0.3459 0.1922 4.5553
H 1.1193 1.2951 2.5563
C -0.8834 -1.3319 -1.3839
H -0.5420 -0.9476 1.1812
C 1.0556 1.6730 -0.4650
O 1.2687 1.9105 -1.6372
S 1.5958 2.8174 0.7777
C 0.0471 -0.0414 1.1634
SMILES: C=C/C=C(/NC(C)=O)C(=O)S